Isomers, calculated (isolated molecules, 298.15 K):

C13H16O4 (±1.1 kJ/mol):

| isomer | enthalpy above the lowest of these (kJ/mol) |
| --- | --- |
| COc1ccc(CC(=O)C[C@H](O)[C@H]2CO2)cc1 | 0.0 |
| COc1ccc(CC(=O)C[C@H](O)[C@@H]2CO2)cc1 | 2.0 |

C5H6N2OS (±1.7 kJ/mol):

| isomer | enthalpy above the lowest of these (kJ/mol) |
| --- | --- |
| CSc1nccc(O)n1 | 0.0 |
| OCc1nccc(S)n1 | 41.3 |
| COc1nccc(S)n1 | 46.3 |

C11H9BrClFOS (±1.1 kJ/mol):

| isomer | enthalpy above the lowest of these (kJ/mol) |
| --- | --- |
| C=C[C@]12C[C@](Br)(C=O)S[C@@]1(C#CF)C[C@H]2Cl | 0.0 |
| C=C[C@]12C[C@](Br)(C=O)S[C@@]1(C#CF)C[C@@H]2Cl | 2.5 |
| C=C[C@]12C[C@](Br)(C=O)S[C@]1(C#CF)C[C@@H]2Cl | 107.3 |
| C=C[C@]12C[C@](Br)(C=O)S[C@]1(C#CF)C[C@H]2Cl | 118.8 |

C9H13NO3 (±2 kJ/mol):

| isomer | enthalpy above the lowest of these (kJ/mol) |
| --- | --- |
| COC[C@H]1C(=O)NC(=O)[C@@H]1C1CC1 | 0.0 |
| O=C(O)CCC(=O)/N=C/C1CCC1 | 5.0 |
| CC(=O)OC[C@](O)(C#N)C1CCC1 | 38.5 |
| COC(=O)[C@H]1C(=O)N[C@@H]1C1CCC1 | 48.4 |
| COCCOC(=N)Cc1ccco1 | 114.4 |

C5H8BrNO (±0.8 kJ/mol):

| isomer | enthalpy above the lowest of these (kJ/mol) |
| --- | --- |
| C=C[C@]1(NO)C[C@H]1Br | 0.0 |
| C=C[C@]1(NO)C[C@@H]1Br | 3.4 |

C8H14N2Si (±2 kJ/mol):

| isomer | enthalpy above the lowest of these (kJ/mol) |
| --- | --- |
| C[Si](C)(C)Nc1cccnc1 | 0.0 |
| C[Si](C)(C)c1cc(N)ccn1 | 50.7 |

C4H8NO5P (±0.9 kJ/mol):

| isomer | enthalpy above the lowest of these (kJ/mol) |
| --- | --- |
| O=[N+]([O-])C/C=C/CP(=O)(O)O | 0.0 |
| O=[N+]([O-])C/C=C\CP(=O)(O)O | 4.6 |

C7H11NO5 (±2 kJ/mol):

| isomer | enthalpy above the lowest of these (kJ/mol) |
| --- | --- |
| CNC(=O)[C@H](COC(C)=O)C(=O)O | 0.0 |
| COC(=O)[C@H](CC(N)=O)OC(C)=O | 28.5 |
| COC(=O)CN(C=O)CCC(=O)O | 49.7 |
| CC(=O)CCOC(=O)OCC(N)=O | 50.3 |
| CC(=O)OCN(C=O)COC(C)=O | 61.1 |
| COC(=O)[C@H](O)CC(=O)CC(N)=O | 64.7 |
| CC(=O)COC(=O)[C@H](N)OC(C)=O | 88.5 |
| COCCC(=O)OC(=O)CC(N)=O | 88.7 |
| CO[C@H](CC(=O)O)C(=O)NCC=O | 108.7 |
| COC(=O)COC(=O)[C@H](N)C(C)=O | 111.0 |
| CC(=O)NCOC(=O)OC[C@H]1CO1 | 183.6 |
| C=C[C@H](COC)OC(=O)C[N+](=O)[O-] | 500.7 |